Conformers (computed, gas phase, atoms numbered as in the SMILES, hydrogens last, from a machine-learned potential, ±0.4 kJ/mol)

O[C@@H]1CCO1:

conformer: shape | relative energy (kJ/mol)
1: H6-O1-C2-C3 174° | 0.00
2: H6-O1-C2-C3 177° | 0.18

N#CC/C=C/C=N\c1ccco1:

1: C2-C3-C4-C5 -1°; C4-C5-C6-N7 179°; C6-N7-C8-C9 180° | 0.00
2: C2-C3-C4-C5 -126°; C4-C5-C6-N7 179°; C6-N7-C8-C9 180° | 3.68
3: C2-C3-C4-C5 0°; C4-C5-C6-N7 -37°; C6-N7-C8-C9 154° | 23.56
4: C2-C3-C4-C5 117°; C4-C5-C6-N7 44°; C6-N7-C8-C9 -168° | 25.05

N#CC/C=C\C=N\c1ccco1:

1: C2-C3-C4-C5 123°; C4-C5-C6-N7 179°; C6-N7-C8-C9 180° | 0.00
2: C2-C3-C4-C5 167°; C4-C5-C6-N7 9°; C6-N7-C8-C9 -179° | 1.30
3: C2-C3-C4-C5 -115°; C4-C5-C6-N7 6°; C6-N7-C8-C9 -178° | 5.16

C=CCC/N=C(/CCC)OC:

1: C1-C2-C3-C4 121°; C2-C3-C4-N5 63°; C3-C4-N5-C6 -175°; N5-C6-C7-C8 9°; C6-C7-C8-C9 73° | 0.00
2: C1-C2-C3-C4 0°; C2-C3-C4-N5 -180°; C3-C4-N5-C6 -180°; N5-C6-C7-C8 0°; C6-C7-C8-C9 -180° | 1.61
3: C1-C2-C3-C4 118°; C2-C3-C4-N5 174°; C3-C4-N5-C6 86°; N5-C6-C7-C8 10°; C6-C7-C8-C9 73° | 1.77
4: C1-C2-C3-C4 2°; C2-C3-C4-N5 176°; C3-C4-N5-C6 85°; N5-C6-C7-C8 -1°; C6-C7-C8-C9 180° | 3.24
5: C1-C2-C3-C4 -1°; C2-C3-C4-N5 70°; C3-C4-N5-C6 -178°; N5-C6-C7-C8 -1°; C6-C7-C8-C9 180° | 3.71

C=CC[C@@H]1N[C@@H]1CC=C:

1: C1-C2-C3-C4 -120°; C2-C3-C4-N5 -79°; N5-C6-C7-C8 79°; C6-C7-C8-C9 120° | 0.00
2: C1-C2-C3-C4 117°; C2-C3-C4-N5 151°; N5-C6-C7-C8 78°; C6-C7-C8-C9 121° | 0.20
3: C1-C2-C3-C4 -5°; C2-C3-C4-N5 152°; N5-C6-C7-C8 76°; C6-C7-C8-C9 120° | 0.23
4: C1-C2-C3-C4 115°; C2-C3-C4-N5 159°; N5-C6-C7-C8 -163°; C6-C7-C8-C9 4° | 1.06
5: C1-C2-C3-C4 113°; C2-C3-C4-N5 -86°; N5-C6-C7-C8 79°; C6-C7-C8-C9 118° | 2.90

C#C[C@@H]1CC[C@@H]2C[C@@H](C#N)C[C@H](P(C)C)S[C@@H]2N1:

1: C11-C12-P13-C14 168°; C2 on C3 equatorial; C7 on C6 axial; S16 on C17 equatorial | 0.00
2: C11-C12-P13-C14 -79°; C2 on C3 equatorial; C7 on C6 axial; S16 on C17 equatorial | 0.23
3: C11-C12-P13-C14 51°; C2 on C3 equatorial; C7 on C6 axial; S16 on C17 equatorial | 6.07
4: C11-C12-P13-C14 61°; C2 on C3 equatorial; C7 on C6 axial; S16 on C17 equatorial | 12.67
5: C11-C12-P13-C14 175° | 16.49